Geometry, calculated (gas phase, Å, at the energy minimum):

38
C11H23NOSSi
H -0.143 -0.817 -3.396
H -2.303 -3.513 -2.341
C 0.131 -3.178 -0.158
H 2.653 1.231 1.114
H 1.902 -0.430 -0.410
H 0.299 -2.519 -3.401
C 0.100 0.283 0.546
H 1.105 -2.813 0.172
H 0.151 0.550 3.484
C -0.564 1.611 0.924
C -1.639 0.819 -0.990
H -1.794 -0.686 0.516
H 1.889 0.681 3.113
H -1.274 1.449 1.745
H -2.936 -1.870 -2.393
C 1.044 1.159 3.603
O -1.277 1.994 -0.254
H 1.071 0.832 -1.302
H 1.263 1.243 4.665
H -0.203 3.683 1.137
H 1.313 -1.350 -2.559
H -2.725 0.760 -1.068
H 0.291 -4.119 -0.687
C 1.592 2.797 0.363
C 1.358 0.509 -0.298
Si -0.734 -1.932 -1.249
H -1.228 0.924 -1.997
H 2.299 3.542 0.724
S 0.773 2.856 3.053
C 0.282 -1.616 -2.787
C 0.368 2.763 1.279
H 1.261 3.100 -0.634
H 0.356 -0.297 1.433
C -2.406 -2.590 -1.768
C -1.052 -0.376 -0.231
H -0.462 -3.396 0.733
N 2.270 1.519 0.221
H -3.034 -2.803 -0.901

Structure: CS[C@H]1CNC[C@H]2[C@@H]1OC[C@H]2[Si](C)(C)C

24
C10H13N
C -0.374 -0.069 -1.374
C 2.931 -0.761 1.654
H -0.240 -1.337 0.750
H 1.084 -2.494 0.900
H 1.830 1.421 1.825
H 0.619 -0.491 -1.317
H -2.331 2.240 0.139
N 1.672 -0.495 0.984
C -0.753 0.910 -0.445
H -3.899 1.487 -1.608
H 2.827 -0.767 2.747
C -2.528 0.067 -2.454
H 3.306 -1.733 1.341
H 0.499 -1.626 2.334
H 3.664 -0.008 1.375
C -2.913 1.048 -1.546
C -1.252 -0.482 -2.367
H -0.938 -1.234 -3.077
C 0.157 1.415 0.586
C -2.031 1.469 -0.560
H -0.038 2.425 0.923
H -3.212 -0.263 -3.223
C 1.223 0.819 1.155
C 0.696 -1.541 1.258

Structure: CN(C)/C=C\c1ccccc1

14
C4H7N3
C -0.210 0.826 -1.103
C 0.367 -1.159 1.889
H 1.451 -1.189 2.003
C -0.031 -0.619 0.564
N -0.811 -0.247 -1.535
C -0.709 -1.154 -0.488
N -0.121 2.047 -1.770
H 0.684 1.394 0.721
H 0.832 2.352 -1.898
N 0.291 0.668 0.152
H -1.121 -2.144 -0.565
H -0.041 -0.564 2.707
H -0.569 1.961 -2.671
H -0.010 -2.173 1.994

Structure: Cc1cnc(N)[nH]1